Computed reaction thermochemistry (isolated molecules, 298.15 K, ±1 kcal/mol)

reaction: type; heat of reaction (kcal/mol)
- O=C(O)C1CC(c2ccccc2)CCC1CO + methanol (CO) → COC(=O)C1CC(c2ccccc2)CCC1CO + water (O): esterification with methanol; -5.3
- O=C(O)C1CC(c2ccccc2)CCC1CO + chlorine (ClCl) → O=C(O)C1(Cl)CC(c2ccccc2)CCC1CO + hydrogen chloride (Cl): chlorination of a saturated carbon; -27.5
- O=C(O)C1CC(c2ccccc2)CCC1CO → O=CC1CCC(c2ccccc2)CC1C(=O)O + hydrogen ([H][H]): loss of hydrogen from the alcohol; 17.2
- O=C(O)C1CC(c2ccccc2)CCC1CO + methylamine (CN) → CNC(=O)C1CC(c2ccccc2)CCC1CO + water (O): condensation of the acid with methylamine; -7.9